Reaction energies, computed (isolated molecules, 298.15 K, machine-learned potential, ±0.03 eV)

| reaction | ΔH (eV) |
| --- | --- |
| CS(=O)C1C2C1C2[Si](C)(C)C + ClCl ⇌ CS(=O)C1C2C1C2(Cl)[Si](C)(C)C + Cl | -1.423 |